Relaxed molecules, computed positions (Å). Atoms in the order of the SMILES, hydrogens last

c1ccc(O[C@@H]2O[C@H]2[C@@H]2CO2)cc1:

{"atoms": ["C", "C", "C", "C", "O", "C", "O", "C", "C", "C", "O", "C", "C", "H", "H", "H", "H", "H", "H", "H", "H", "H", "H"],
 "positions": [[-1.272, 2.116, 3.116], [0.112, 1.978, 3.183], [0.782, 1.163, 2.281], [0.058, 0.479, 1.311], [0.789, -0.318, 0.457], [0.166, -0.639, -0.728], [-0.68, -1.773, -0.724], [0.594, -1.852, -1.399], [0.543, -1.977, -2.877], [1.381, -1.12, -3.715], [-0.021, -0.875, -3.58], [-1.325, 0.594, 1.237], [-1.98, 1.424, 2.144], [-1.79, 2.755, 3.816], [0.675, 2.511, 3.936], [1.855, 1.05, 2.311], [-0.218, 0.208, -1.284], [1.315, -2.478, -0.885], [0.245, -2.947, -3.259], [1.693, -1.468, -4.691], [2.018, -0.385, -3.238], [-1.887, 0.034, 0.504], [-3.056, 1.518, 2.087]]}

Aromatic bonds: C1:C2, C1:C13, C2:C3, C3:C4, C4:C12, C12:C13

Angles: C2–C1–C13 119°, C1–C2–C3 120°, C2–C3–C4 119°, C3–C4–O5 116°, C3–C4–C12 121°, O5–C4–C12 123°, C4–O5–C6 115°, O5–C6–O7 117°, O5–C6–C8 117°, O7–C6–C8 60°, C6–O7–C8 61°, C6–C8–O7 59°, C6–C8–C9 121°, O7–C8–C9 116°, C8–C9–C10 120°, C8–C9–O11 116°, C10–C9–O11 59°, C9–C10–O11 59°, C9–O11–C10 62°, C4–C12–C13 119°, C1–C13–C12 121°

C=C[C@@H]1N[C@@H]1F:

{"atoms": ["C", "C", "C", "N", "C", "F", "H", "H", "H", "H", "H", "H"],
 "positions": [[0.049, -1.549, -1.491], [-0.035, -0.32, -0.983], [-0.108, -0.058, 0.463], [-0.942, 1.113, 0.864], [0.469, 1.166, 1.051], [1.119, 2.048, 0.249], [0.063, -2.422, -0.851], [0.107, -1.711, -2.557], [-0.053, 0.549, -1.627], [-0.131, -0.933, 1.101], [-1.43, 0.956, 1.736], [0.895, 1.161, 2.044]]}

Double bond: C1=C2

Angles: C1–C2–C3 123°, C2–C3–N4 116°, C2–C3–C5 121°, N4–C3–C5 57°, C3–N4–C5 61°, C3–C5–N4 62°, C3–C5–F6 119°, N4–C5–F6 115°